Heats of reaction, computed (gas phase, 298.15 K, machine-learned potential, ±0.03 eV):

reaction: ΔH (eV) | Gibbs energy of reaction (eV) | log10 K
- N#Cc1cc(Cl)c(N)nn1 + Cl (hydrogen chloride) ⇌ N#Cc1ccc(N)nn1 + ClCl (chlorine): 1.240 | 1.220 | -20.6
- N#Cc1nnc(N)cc1Cl + Cl (hydrogen chloride) ⇌ N#Cc1ccc(N)nn1 + ClCl (chlorine): 1.161 | 1.141 | -19.3
- N#Cc1cc([N+](=O)[O-])c(N)nn1 + O (water) ⇌ N#Cc1ccc(N)nn1 + O[N+](=O)[O-] (nitric acid): 1.149 | 1.087 | -18.4
- NC(=O)c1ccc(N)nn1 ⇌ N#Cc1ccc(N)nn1 + O (water): 1.111 | 0.618 | -10.4
- C#N (hydrogen cyanide) + Cc1ccc(N)nn1 ⇌ N#Cc1ccc(N)nn1 + C (methane): -0.198 | -0.159 | 2.7
- N#Cc1nnc(N)cc1[N+](=O)[O-] + O (water) ⇌ N#Cc1ccc(N)nn1 + O[N+](=O)[O-] (nitric acid): 0.880 | 0.826 | -14.0
- NCc1nnc(F)cc1[N+](=O)[O-] + O (water) ⇌ NCc1ccc(F)nn1 + O[N+](=O)[O-] (nitric acid): 0.987 | 0.914 | -15.4
- NC(Cl)c1ccc(F)nn1 + Cl (hydrogen chloride) ⇌ NCc1ccc(F)nn1 + ClCl (chlorine): 1.443 | 1.407 | -23.8
- NCc1nnc(F)cc1Cl + Cl (hydrogen chloride) ⇌ NCc1ccc(F)nn1 + ClCl (chlorine): 1.184 | 1.151 | -19.5
- NCc1cc(Cl)c(F)nn1 + Cl (hydrogen chloride) ⇌ NCc1ccc(F)nn1 + ClCl (chlorine): 1.136 | 1.115 | -18.8
- NCc1cc([N+](=O)[O-])c(F)nn1 + O (water) ⇌ NCc1ccc(F)nn1 + O[N+](=O)[O-] (nitric acid): 0.863 | 0.810 | -13.7
- CN (methylamine) + Cc1ccc(F)nn1 ⇌ NCc1ccc(F)nn1 + C (methane): -0.195 | -0.095 | 1.6
- CN (methylamine) + Cc1ccc(N)nn1 ⇌ NCc1ccc(N)nn1 + C (methane): -0.195 | -0.097 | 1.6
- NCc1nnc(N)cc1Cl + Cl (hydrogen chloride) ⇌ NCc1ccc(N)nn1 + ClCl (chlorine): 1.242 | 1.211 | -20.5
- Nc1ccc(C(N)Cl)nn1 + Cl (hydrogen chloride) ⇌ NCc1ccc(N)nn1 + ClCl (chlorine): 1.496 | 1.461 | -24.7
- NCc1nnc(N)cc1[N+](=O)[O-] + O (water) ⇌ NCc1ccc(N)nn1 + O[N+](=O)[O-] (nitric acid): 1.088 | 1.009 | -17.1
- NCc1cc(Cl)c(N)nn1 + Cl (hydrogen chloride) ⇌ NCc1ccc(N)nn1 + ClCl (chlorine): 1.292 | 1.267 | -21.4
- NCc1cc([N+](=O)[O-])c(N)nn1 + O (water) ⇌ NCc1ccc(N)nn1 + O[N+](=O)[O-] (nitric acid): 1.243 | 1.190 | -20.1
- Nc1nnc(Br)cc1[N+](=O)[O-] + O (water) ⇌ Nc1ccc(Br)nn1 + O[N+](=O)[O-] (nitric acid): 1.168 | 1.120 | -18.9
- Nc1ccc(Cl)nn1 + Br (hydrogen bromide) ⇌ Nc1ccc(Br)nn1 + Cl (hydrogen chloride): -0.032 | -0.033 | 0.6
- Nc1cc([N+](=O)[O-])c(Br)nn1 + O (water) ⇌ Nc1ccc(Br)nn1 + O[N+](=O)[O-] (nitric acid): 0.882 | 0.830 | -14.0
- Nc1cc(Cl)c(Br)nn1 + Cl (hydrogen chloride) ⇌ Nc1ccc(Br)nn1 + ClCl (chlorine): 1.159 | 1.135 | -19.2
- Nc1nnc(Br)cc1Cl + Cl (hydrogen chloride) ⇌ Nc1ccc(Br)nn1 + ClCl (chlorine): 1.256 | 1.233 | -20.8
- Nc1ccc(C=NO)nn1 + O (water) ⇌ Nc1ccc(C=O)nn1 + NO (hydroxylamine): 0.556 | 0.500 | -8.5
- C=O (formaldehyde) + Cc1ccc(N)nn1 ⇌ Nc1ccc(C=O)nn1 + C (methane): -0.518 | -0.438 | 7.4
- CN=Cc1ccc(N)nn1 + O (water) ⇌ Nc1ccc(C=O)nn1 + CN (methylamine): 0.262 | 0.206 | -3.5
- Nc1cc(Cl)c(C=O)nn1 + Cl (hydrogen chloride) ⇌ Nc1ccc(C=O)nn1 + ClCl (chlorine): 1.061 | 1.046 | -17.7
- Nc1nnc(C=O)cc1[N+](=O)[O-] + O (water) ⇌ Nc1ccc(C=O)nn1 + O[N+](=O)[O-] (nitric acid): 1.178 | 1.119 | -18.9
- Nc1nnc(C=O)cc1Cl + Cl (hydrogen chloride) ⇌ Nc1ccc(C=O)nn1 + ClCl (chlorine): 1.263 | 1.242 | -21.0
- Nc1ccc(C(=O)O)nn1 + O (water) ⇌ Nc1ccc(C=O)nn1 + OO (hydrogen peroxide): 3.802 | 3.731 | -63.1
- Nc1cc([N+](=O)[O-])c(C=O)nn1 + O (water) ⇌ Nc1ccc(C=O)nn1 + O[N+](=O)[O-] (nitric acid): 0.835 | 0.787 | -13.3
- Nc1cc(Cl)c(CO)nn1 + Cl (hydrogen chloride) ⇌ Nc1ccc(CO)nn1 + ClCl (chlorine): 1.249 | 1.220 | -20.6
- Nc1ccc(C=O)nn1 + [H][H] (hydrogen) ⇌ Nc1ccc(CO)nn1: -0.694 | -0.325 | 5.5
- CO (methanol) + Cc1ccc(N)nn1 ⇌ Nc1ccc(CO)nn1 + C (methane): -0.274 | -0.166 | 2.8
- Nc1ccc(C(O)Cl)nn1 + Cl (hydrogen chloride) ⇌ Nc1ccc(CO)nn1 + ClCl (chlorine): 1.460 | 1.424 | -24.1
- Nc1nnc(CO)cc1[N+](=O)[O-] + O (water) ⇌ Nc1ccc(CO)nn1 + O[N+](=O)[O-] (nitric acid): 1.185 | 1.129 | -19.1
- Nc1nnc(CO)cc1Cl + Cl (hydrogen chloride) ⇌ Nc1ccc(CO)nn1 + ClCl (chlorine): 1.266 | 1.241 | -21.0
- Nc1cc([N+](=O)[O-])c(CO)nn1 + O (water) ⇌ Nc1ccc(CO)nn1 + O[N+](=O)[O-] (nitric acid): 1.066 | 0.987 | -16.7